Computed positions (Å) and forces (eV/Å, ±0.009), distorted molecules. Atoms in the order of the SMILES, hydrogens last

**N#C/C=C\[C@@H]1C[C@@H]1Oc1ccccc1**

Energy above the relaxed shape: 11.16 eV

atom x y z Fx Fy Fz
N1 -2.62 3.71 -0.50 0.49 3.87 -0.42
C2 -2.88 2.61 -0.45 -0.10 -6.49 1.28
C3 -2.80 1.03 -0.24 -8.66 10.87 4.47
C4 -1.92 0.49 -0.79 11.51 -12.55 -7.35
C5 -0.69 0.77 -1.64 -6.66 8.02 0.69
C6 -0.32 0.06 -2.88 -8.72 -1.65 -13.41
C7 0.44 0.06 -1.90 14.21 -3.16 11.53
O8 0.68 -1.34 -1.15 -0.50 4.31 1.89
C9 0.91 -1.05 0.48 -1.81 10.62 -8.64
C10 1.13 0.35 1.11 -4.12 -4.99 -15.95
C11 1.35 0.31 2.27 2.34 2.13 14.50
C12 1.41 -0.93 2.99 3.13 0.94 5.54
C13 1.58 -2.08 2.32 -1.29 -3.47 1.38
C14 1.17 -2.12 0.97 2.89 -9.44 3.55
H15 -3.44 0.66 0.48 -1.42 -0.77 0.70
H16 -1.96 -0.81 -0.78 0.18 3.55 0.59
H17 -0.72 2.09 -1.86 0.70 -3.94 0.89
H18 -0.15 0.73 -3.92 -0.45 -2.21 2.93
H19 -0.83 -1.02 -3.02 0.85 2.61 -0.10
H20 1.43 0.64 -1.84 -1.24 -1.03 -0.17
H21 0.91 1.05 0.38 0.17 1.93 -0.33
H22 1.48 1.33 2.74 -0.06 -1.52 0.30
H23 1.78 -0.86 4.33 -1.40 -0.31 -4.43
H24 1.69 -3.15 2.75 0.22 2.21 0.01
H25 1.24 -3.03 0.36 -0.25 0.46 0.55

Bond to hydrogen, length, relaxed length, force on H away from its neighbour:
C3–H15 1.03 1.08 1.65
C4–H16 1.30 1.08 -3.55
C5–H17 1.34 1.08 -4.05
C6–H18 1.25 1.08 -3.69
C6–H19 1.20 1.08 -2.69
C7–H20 1.15 1.08 -1.60
C10–H21 1.04 1.07 1.50
C11–H22 1.13 1.08 -1.25
C12–H23 1.39 1.08 -4.65
C13–H24 1.16 1.08 -2.02
C14–H25 1.10 1.08 -0.70

**CO[C@@H](O)[C@H](O)C=O**

Energy above the relaxed shape: 5.90 eV

atom x y z Fx Fy Fz
C1 -0.62 -2.06 0.59 10.02 -3.89 3.25
O2 0.05 -1.07 -0.04 0.39 2.99 -1.32
C3 -0.60 0.26 0.02 -4.23 -8.97 11.56
O4 -0.65 0.67 1.38 -11.60 -4.07 -2.86
C5 0.05 1.12 -0.64 6.68 10.93 -7.05
O6 0.00 0.72 -1.91 -1.21 4.51 -4.75
C7 1.54 1.41 -0.40 -5.74 0.62 14.39
O8 1.86 1.62 0.90 -1.02 -0.72 -6.22
H9 -1.53 -2.16 0.42 -8.65 -0.90 -2.60
H10 0.07 -3.09 0.29 -2.39 2.54 0.63
H11 -0.57 -2.10 1.71 0.44 0.69 -0.64
H12 -1.62 0.10 -0.12 -1.83 -0.03 -1.52
H13 0.11 0.91 1.58 11.71 3.87 3.44
H14 -0.43 2.22 -0.59 0.66 -2.50 0.03
H15 0.13 -0.14 -2.04 0.77 -4.78 -0.21
H16 2.25 1.36 -1.00 6.01 -0.30 -6.14

Bond to hydrogen, length, relaxed length, force on H away from its neighbour:
C1–H9 0.93 1.10 9.03
C1–H10 1.28 1.09 -3.49
C1–H11 1.12 1.09 -0.64
C3–H12 1.04 1.10 2.00
O4–H13 0.82 0.96 12.80
C5–H14 1.20 1.08 -2.55
O6–H15 0.88 0.96 4.82
C7–H16 0.93 1.10 8.56